Calculated bond lengths and angles (isolated molecules, atoms numbered as in the SMILES, hydrogens last):

**O=[N+]([O-])c1ccc2ccc(F)cc2n1**

{"bond": "O1=N2", "length_angstrom": 1.212}
{"bond": "N2-O3", "length_angstrom": 1.225}
{"bond": "N2-C4", "length_angstrom": 1.494}
{"bond": "C4:C5", "length_angstrom": 1.406}
{"bond": "C5:C6", "length_angstrom": 1.369}
{"bond": "C6:C7", "length_angstrom": 1.412}
{"bond": "C7:C8", "length_angstrom": 1.416}
{"bond": "C8:C9", "length_angstrom": 1.369}
{"bond": "C9:C10", "length_angstrom": 1.408}
{"bond": "C10-F11", "length_angstrom": 1.338}
{"bond": "C10:C12", "length_angstrom": 1.363}
{"bond": "C12:C13", "length_angstrom": 1.414}
{"bond": "C13:N14", "length_angstrom": 1.361}
{"bond": "N14:C4", "length_angstrom": 1.294}
{"bond": "C13:C7", "length_angstrom": 1.419}

{"angle": "O1-N2-O3", "value_degrees": 125.8}
{"angle": "O1-N2-C4", "value_degrees": 118.2}
{"angle": "O3-N2-C4", "value_degrees": 116.0}
{"angle": "N2-C4-C5", "value_degrees": 117.7}
{"angle": "N2-C4-N14", "value_degrees": 115.3}
{"angle": "C5-C4-N14", "value_degrees": 127.1}
{"angle": "C4-C5-C6", "value_degrees": 116.4}
{"angle": "C5-C6-C7", "value_degrees": 119.8}
{"angle": "C6-C7-C8", "value_degrees": 122.9}
{"angle": "C6-C7-C13", "value_degrees": 117.9}
{"angle": "C8-C7-C13", "value_degrees": 119.2}
{"angle": "C7-C8-C9", "value_degrees": 120.5}
{"angle": "C8-C9-C10", "value_degrees": 119.0}
{"angle": "C9-C10-F11", "value_degrees": 117.3}

**F[C@H]1[C@H](/N=C/c2cncc3cncnc23)CCC[C@H]1Br**

{"bond": "F1-C2", "length_angstrom": 1.382}
{"bond": "C2-C3", "length_angstrom": 1.518}
{"bond": "C3-N4", "length_angstrom": 1.450}
{"bond": "N4=C5", "length_angstrom": 1.273}
{"bond": "C5-C6", "length_angstrom": 1.470}
{"bond": "C6:C7", "length_angstrom": 1.380}
{"bond": "C7:N8", "length_angstrom": 1.356}
{"bond": "N8:C9", "length_angstrom": 1.314}
{"bond": "C9:C10", "length_angstrom": 1.412}
{"bond": "C10:C11", "length_angstrom": 1.412}
{"bond": "C11:N12", "length_angstrom": 1.311}
{"bond": "N12:C13", "length_angstrom": 1.363}
{"bond": "C13:N14", "length_angstrom": 1.310}
{"bond": "N14:C15", "length_angstrom": 1.362}
{"bond": "C3-C16", "length_angstrom": 1.528}
{"bond": "C16-C17", "length_angstrom": 1.524}
{"bond": "C17-C18", "length_angstrom": 1.524}
{"bond": "C18-C19", "length_angstrom": 1.521}
{"bond": "C19-Br20", "length_angstrom": 1.958}
{"bond": "C19-C2", "length_angstrom": 1.515}
{"bond": "C15:C6", "length_angstrom": 1.417}
{"bond": "C15:C10", "length_angstrom": 1.406}

{"angle": "F1-C2-C3", "value_degrees": 109.9}
{"angle": "F1-C2-C19", "value_degrees": 110.1}
{"angle": "C3-C2-C19", "value_degrees": 113.4}
{"angle": "C2-C3-N4", "value_degrees": 108.0}
{"angle": "C2-C3-C16", "value_degrees": 109.2}
{"angle": "N4-C3-C16", "value_degrees": 109.5}
{"angle": "C3-N4-C5", "value_degrees": 116.6}
{"angle": "N4-C5-C6", "value_degrees": 121.1}
{"angle": "C5-C6-C7", "value_degrees": 121.8}
{"angle": "C5-C6-C15", "value_degrees": 120.7}
{"angle": "C7-C6-C15", "value_degrees": 117.5}
{"angle": "C6-C7-N8", "value_degrees": 125.1}
{"angle": "C7-N8-C9", "value_degrees": 117.4}
{"angle": "N8-C9-C10", "value_degrees": 123.2}

**F[C@H]1[C@H](/N=C\c2cncc3cncnc23)CCC[C@H]1Br**

{"bond": "F1-C2", "length_angstrom": 1.390}
{"bond": "C2-C3", "length_angstrom": 1.530}
{"bond": "C3-N4", "length_angstrom": 1.454}
{"bond": "N4=C5", "length_angstrom": 1.271}
{"bond": "C5-C6", "length_angstrom": 1.491}
{"bond": "C6:C7", "length_angstrom": 1.378}
{"bond": "C7:N8", "length_angstrom": 1.359}
{"bond": "N8:C9", "length_angstrom": 1.312}
{"bond": "C9:C10", "length_angstrom": 1.413}
{"bond": "C10:C11", "length_angstrom": 1.412}
{"bond": "C11:N12", "length_angstrom": 1.311}
{"bond": "N12:C13", "length_angstrom": 1.362}
{"bond": "C13:N14", "length_angstrom": 1.311}
{"bond": "N14:C15", "length_angstrom": 1.361}
{"bond": "C3-C16", "length_angstrom": 1.530}
{"bond": "C16-C17", "length_angstrom": 1.524}
{"bond": "C17-C18", "length_angstrom": 1.529}
{"bond": "C18-C19", "length_angstrom": 1.516}
{"bond": "C19-Br20", "length_angstrom": 1.951}
{"bond": "C19-C2", "length_angstrom": 1.513}
{"bond": "C15:C6", "length_angstrom": 1.418}
{"bond": "C15:C10", "length_angstrom": 1.406}

{"angle": "F1-C2-C3", "value_degrees": 106.9}
{"angle": "F1-C2-C19", "value_degrees": 109.7}
{"angle": "C3-C2-C19", "value_degrees": 111.1}
{"angle": "C2-C3-N4", "value_degrees": 107.5}
{"angle": "C2-C3-C16", "value_degrees": 110.6}
{"angle": "N4-C3-C16", "value_degrees": 109.3}
{"angle": "C3-N4-C5", "value_degrees": 120.3}
{"angle": "N4-C5-C6", "value_degrees": 128.7}
{"angle": "C5-C6-C7", "value_degrees": 119.2}
{"angle": "C5-C6-C15", "value_degrees": 123.5}
{"angle": "C7-C6-C15", "value_degrees": 117.3}
{"angle": "C6-C7-N8", "value_degrees": 125.4}
{"angle": "C7-N8-C9", "value_degrees": 117.1}
{"angle": "N8-C9-C10", "value_degrees": 123.2}

**F[C@H]1[C@@H](Br)CCC[C@H]1/N=C/c1cncc2cncnc12**

{"bond": "F1-C2", "length_angstrom": 1.383}
{"bond": "C2-C3", "length_angstrom": 1.516}
{"bond": "C3-Br4", "length_angstrom": 1.948}
{"bond": "C3-C5", "length_angstrom": 1.518}
{"bond": "C5-C6", "length_angstrom": 1.529}
{"bond": "C6-C7", "length_angstrom": 1.525}
{"bond": "C7-C8", "length_angstrom": 1.526}
{"bond": "C8-N9", "length_angstrom": 1.447}
{"bond": "N9=C10", "length_angstrom": 1.273}
{"bond": "C10-C11", "length_angstrom": 1.470}
{"bond": "C11:C12", "length_angstrom": 1.381}
{"bond": "C12:N13", "length_angstrom": 1.356}
{"bond": "N13:C14", "length_angstrom": 1.314}
{"bond": "C14:C15", "length_angstrom": 1.412}
{"bond": "C15:C16", "length_angstrom": 1.412}
{"bond": "C16:N17", "length_angstrom": 1.311}
{"bond": "N17:C18", "length_angstrom": 1.362}
{"bond": "C18:N19", "length_angstrom": 1.310}
{"bond": "N19:C20", "length_angstrom": 1.363}
{"bond": "C8-C2", "length_angstrom": 1.529}
{"bond": "C20:C11", "length_angstrom": 1.417}
{"bond": "C20:C15", "length_angstrom": 1.406}

{"angle": "F1-C2-C3", "value_degrees": 109.1}
{"angle": "F1-C2-C8", "value_degrees": 109.1}
{"angle": "C3-C2-C8", "value_degrees": 109.4}
{"angle": "C2-C3-Br4", "value_degrees": 110.0}
{"angle": "C2-C3-C5", "value_degrees": 111.6}
{"angle": "Br4-C3-C5", "value_degrees": 110.8}
{"angle": "C3-C5-C6", "value_degrees": 109.7}
{"angle": "C5-C6-C7", "value_degrees": 111.5}
{"angle": "C6-C7-C8", "value_degrees": 110.6}
{"angle": "C7-C8-N9", "value_degrees": 110.3}
{"angle": "C7-C8-C2", "value_degrees": 110.1}
{"angle": "N9-C8-C2", "value_degrees": 109.4}
{"angle": "C8-N9-C10", "value_degrees": 116.8}
{"angle": "N9-C10-C11", "value_degrees": 121.0}

**N[C@](O)(CC1CC1)[C@H]1CO1**

{"bond": "N1-C2", "length_angstrom": 1.447}
{"bond": "C2-O3", "length_angstrom": 1.420}
{"bond": "C2-C4", "length_angstrom": 1.523}
{"bond": "C4-C5", "length_angstrom": 1.503}
{"bond": "C5-C6", "length_angstrom": 1.501}
{"bond": "C6-C7", "length_angstrom": 1.505}
{"bond": "C2-C8", "length_angstrom": 1.514}
{"bond": "C8-C9", "length_angstrom": 1.454}
{"bond": "C9-O10", "length_angstrom": 1.440}
{"bond": "C7-C5", "length_angstrom": 1.503}
{"bond": "O10-C8", "length_angstrom": 1.437}

{"angle": "N1-C2-O3", "value_degrees": 113.4}
{"angle": "N1-C2-C4", "value_degrees": 108.6}
{"angle": "N1-C2-C8", "value_degrees": 106.4}
{"angle": "O3-C2-C4", "value_degrees": 106.7}
{"angle": "O3-C2-C8", "value_degrees": 109.6}
{"angle": "C4-C2-C8", "value_degrees": 112.3}
{"angle": "C2-C4-C5", "value_degrees": 114.5}
{"angle": "C4-C5-C6", "value_degrees": 118.7}
{"angle": "C4-C5-C7", "value_degrees": 119.6}
{"angle": "C6-C5-C7", "value_degrees": 60.1}
{"angle": "C5-C6-C7", "value_degrees": 60.0}
{"angle": "C6-C7-C5", "value_degrees": 59.9}
{"angle": "C2-C8-C9", "value_degrees": 122.0}
{"angle": "C2-C8-O10", "value_degrees": 113.6}

**N[C@](O)(CC1CC1)[C@@H]1CO1**

{"bond": "N1-C2", "length_angstrom": 1.433}
{"bond": "C2-O3", "length_angstrom": 1.426}
{"bond": "C2-C4", "length_angstrom": 1.529}
{"bond": "C4-C5", "length_angstrom": 1.505}
{"bond": "C5-C6", "length_angstrom": 1.500}
{"bond": "C6-C7", "length_angstrom": 1.504}
{"bond": "C2-C8", "length_angstrom": 1.516}
{"bond": "C8-C9", "length_angstrom": 1.458}
{"bond": "C9-O10", "length_angstrom": 1.439}
{"bond": "C7-C5", "length_angstrom": 1.507}
{"bond": "O10-C8", "length_angstrom": 1.429}

{"angle": "N1-C2-O3", "value_degrees": 110.3}
{"angle": "N1-C2-C4", "value_degrees": 110.3}
{"angle": "N1-C2-C8", "value_degrees": 107.8}
{"angle": "O3-C2-C4", "value_degrees": 109.9}
{"angle": "O3-C2-C8", "value_degrees": 109.1}
{"angle": "C4-C2-C8", "value_degrees": 109.4}
{"angle": "C2-C4-C5", "value_degrees": 113.5}
{"angle": "C4-C5-C6", "value_degrees": 118.8}
{"angle": "C4-C5-C7", "value_degrees": 119.6}
{"angle": "C6-C5-C7", "value_degrees": 60.0}
{"angle": "C5-C6-C7", "value_degrees": 60.2}
{"angle": "C6-C7-C5", "value_degrees": 59.8}
{"angle": "C2-C8-C9", "value_degrees": 121.3}
{"angle": "C2-C8-O10", "value_degrees": 114.9}